# Calculated geometry (isolated molecules, Å, at the energy minimum)

## C[S@](=O)[C@H](F)Cc1ccco1, C7H9FO2S

Rotational constants (GHz): 1.621, 0.698, 0.609

20
C[S@](=O)[C@H](F)Cc1ccco1
C 1.5018 0.0427 1.5981
S 0.1777 -1.0362 2.1707
O 0.2252 -2.2746 1.3589
C -1.2178 -0.0136 1.5327
F -2.2773 -0.2567 2.3843
C -1.6214 -0.4159 0.1297
C -0.6438 0.0172 -0.8975
C 0.2040 -0.6486 -1.7191
C 0.9299 0.3506 -2.4457
C 0.4692 1.5454 -2.0046
O -0.4938 1.3664 -1.0584
H 2.4251 -0.4676 1.8615
H 1.4379 0.9892 2.1328
H 1.4468 0.1861 0.5223
H -0.9481 1.0392 1.6175
H -1.7147 -1.4999 0.0943
H -2.5988 0.0307 -0.0597
H 0.3145 -1.7170 -1.7685
H 1.6871 0.1984 -3.1936
H 0.6968 2.5644 -2.2557

## C[S@](=O)[C@@H](F)Cc1ccco1, C7H9FO2S

Rotational constants (GHz): 1.875, 0.608, 0.550

20
C[S@](=O)[C@@H](F)Cc1ccco1
C 0.3902 2.8470 -1.5957
S 0.7996 1.3786 -0.6507
O 1.9623 0.7395 -1.3088
C -0.6872 0.4221 -1.1448
F -0.9551 0.5731 -2.4881
C -0.4298 -1.0434 -0.8587
C -0.2087 -1.2959 0.5861
C 0.8813 -1.6471 1.3115
C 0.4557 -1.6989 2.6786
C -0.8573 -1.3702 2.6753
O -1.2854 -1.1168 1.4077
H 1.2006 3.5502 -1.4259
H 0.3192 2.5858 -2.6472
H -0.5478 3.2596 -1.2267
H -1.5276 0.8242 -0.5756
H -1.2830 -1.6127 -1.2284
H 0.4591 -1.3414 -1.4132
H 1.8650 -1.8279 0.9158
H 1.0469 -1.9479 3.5411
H -1.5979 -1.2778 3.4475

## C[S@](=O)C[C@H](F)[C@H]1CO1, C5H9FO2S

Rotational constants (GHz): 2.538, 0.849, 0.733

18
C[S@](=O)C[C@H](F)[C@H]1CO1
C 0.1409 -0.7907 -2.7062
S 1.4281 -0.1841 -1.6134
O 1.9736 -1.3682 -0.9014
C 0.3860 0.6731 -0.4026
C -0.5255 -0.2631 0.3558
F -1.7167 -0.4008 -0.3644
C -0.8862 0.2201 1.7309
C 0.1120 0.7229 2.6675
O -0.7777 1.6179 1.9924
H -0.5221 -1.4541 -2.1583
H 0.6525 -1.3319 -3.4979
H -0.4097 0.0518 -3.1209
H 1.1025 1.1457 0.2666
H -0.1862 1.4582 -0.8945
H -0.0759 -1.2568 0.4221
H -1.7812 -0.2432 2.1302
H -0.0643 0.6159 3.7291
H 1.1499 0.7873 2.3650

## C[S@](=O)C[C@H](F)[C@@H]1CO1, C5H9FO2S

Rotational constants (GHz): 3.198, 0.746, 0.701

18
C[S@](=O)C[C@H](F)[C@@H]1CO1
C -2.5040 -1.2227 0.2590
S -1.0024 -2.1899 0.0852
O -0.4820 -2.4210 1.4570
C 0.0744 -0.9207 -0.6378
C 0.4191 0.1962 0.3226
F -0.6289 1.1114 0.3407
C 1.6873 0.8874 -0.0901
C 1.7832 2.3385 -0.1995
O 1.6708 1.5145 -1.3687
H -3.2467 -1.8994 0.6738
H -2.8230 -0.8710 -0.7207
H -2.3259 -0.3899 0.9323
H 0.9802 -1.4687 -0.8999
H -0.3693 -0.5261 -1.5512
H 0.5257 -0.2040 1.3334
H 2.5860 0.3162 0.1203
H 2.7463 2.8135 -0.0708
H 0.9090 2.9359 0.0145

## C[S@](=O)C[C@@H](F)CCl, C4H8ClFOS

Rotational constants (GHz): 2.791, 0.688, 0.625

16
C[S@](=O)C[C@@H](F)CCl
C -1.1049 1.9611 1.5287
S 0.4847 1.2115 1.1654
O 1.1844 2.1151 0.2194
C -0.1888 -0.1188 0.1399
C 0.9461 -0.8878 -0.4934
F 1.5867 -1.6235 0.4908
C 0.5125 -1.8141 -1.6038
Cl -0.7842 -2.9270 -1.1025
H -1.5973 2.2161 0.5923
H -1.7051 1.2694 2.1176
H -0.9038 2.8611 2.1037
H -0.7941 0.3603 -0.6319
H -0.8057 -0.7787 0.7484
H 1.6780 -0.1892 -0.9076
H 1.3526 -2.4222 -1.9242
H 0.1389 -1.2333 -2.4427

## C[S@](=O)C[C@H](F)c1ccc(C(F)(F)F)cc1, C10H10F4OS

Rotational constants (GHz): 0.903, 0.220, 0.199

26
C[S@](=O)C[C@H](F)c1ccc(C(F)(F)F)cc1
C 3.3774 0.3783 2.3519
S 1.7608 0.7505 1.6691
O 1.0475 1.5890 2.6648
C 1.0969 -0.9219 1.8635
C -0.4109 -0.9086 1.6631
F -0.8500 -2.2087 1.8926
C -0.8219 -0.4684 0.2867
C -1.1200 0.8722 0.0537
C -1.4494 1.3020 -1.2254
C -1.4920 0.3848 -2.2685
C -1.8009 0.8521 -3.6597
F -2.6020 1.9218 -3.6638
F -0.6854 1.1999 -4.3196
F -2.3982 -0.0985 -4.3860
C -1.2044 -0.9572 -2.0417
C -0.8662 -1.3814 -0.7643
H 3.2557 0.0315 3.3760
H 3.8655 -0.3726 1.7325
H 3.9467 1.3038 2.3324
H 1.5738 -1.5660 1.1229
H 1.3269 -1.2643 2.8729
H -0.8701 -0.2688 2.4155
H -1.0860 1.5792 0.8726
H -1.6837 2.3404 -1.4078
H -1.2529 -1.6643 -2.8566
H -0.6573 -2.4249 -0.5767